# Proton affinities (computed, gas phase, 298.15 K, from a machine-learned potential, ±0.5 kcal/mol)

## COC(=N)CC(=O)OC

ion formed,atom,proton affinity (kcal/mol)
COC(=[NH2+])CC(=O)OC,N,228.3

## C=CC=CCCOC

ion formed,atom,proton affinity (kcal/mol)
C=CC=CCC[OH+]C,O,201.3

## CN=NCC=O

ion formed,atom,proton affinity (kcal/mol)
CN=NCC=[OH+],O,192.3